# Geometry, computed (gas phase, Å, at the energy minimum)

33
C11H15FN2O2S2
C -0.561 -0.288 -0.843
N -2.755 0.613 -1.290
C -1.394 -2.712 -2.124
C 0.441 -1.396 -1.033
S 1.488 2.700 0.827
H 1.426 -0.983 -1.261
C -0.314 0.812 -0.033
O 2.070 0.398 3.058
C -1.824 -0.329 -1.458
S 0.825 0.194 2.376
C 0.965 0.974 0.741
H -2.085 -1.128 -3.398
H 1.770 0.387 0.292
H 3.667 3.505 1.111
H -1.633 -3.148 -1.151
C 0.078 -2.368 -2.134
C 3.254 2.499 1.128
H -0.141 2.151 3.263
C -0.428 1.104 3.220
H -1.605 -3.461 -2.885
O 0.350 -1.145 2.162
H 3.434 2.035 2.091
H -0.455 0.673 4.218
H 0.700 -3.259 -2.060
H 3.706 1.917 0.328
H -1.381 0.962 2.719
H -3.283 -1.647 -2.230
F 0.381 -1.776 -3.364
H 0.535 -1.942 -0.091
C -2.220 -1.458 -2.366
N -2.503 1.676 -0.535
C -1.323 1.771 0.064
H -1.187 2.668 0.656

Structure: CS[C@H](c1cnnc2c1C[C@H](F)CC2)S(C)(=O)=O

33
C11H15FN2O2S2
C -1.549 2.635 -0.889
H -2.480 2.873 1.718
N -0.771 -0.555 2.913
S 2.942 -1.028 0.715
F -1.679 3.068 -2.202
H -0.972 0.738 -1.662
H 0.376 1.737 -1.148
H -3.313 1.443 -0.858
H 0.917 -1.561 2.389
C -2.729 1.965 1.162
H 0.276 -4.230 -0.716
C 4.137 -0.800 -0.616
H -3.581 3.137 -0.443
C -0.636 1.427 -0.884
H 3.992 -1.538 -1.397
O -0.411 -1.657 -1.778
C 0.309 -0.247 0.783
H -3.649 1.580 1.598
O 1.931 -2.426 -2.047
S 0.837 -2.059 -1.195
H 1.591 0.090 -0.911
H 4.061 0.208 -1.018
N -1.697 0.335 2.578
H 5.113 -0.926 -0.155
H -0.299 -3.135 0.572
C 1.400 -0.676 -0.157
H -1.104 3.462 -0.330
C -2.902 2.296 -0.314
C 0.534 -3.389 -0.077
H 1.440 -3.599 0.484
C -1.638 0.956 1.399
C 0.196 -0.830 2.046
C -0.640 0.708 0.440

Structure: CS[C@H](c1cnnc2c1C[C@@H](F)CC2)S(C)(=O)=O

32
C8H14N7OPS
C 1.342 -2.060 4.298
H 2.712 -1.549 1.787
H 2.850 0.220 1.681
C 0.052 -0.581 2.341
H -2.515 -1.736 1.156
H 3.740 -0.652 2.928
N 0.266 1.550 -1.103
H 0.733 1.384 -0.222
H -2.664 1.167 -0.118
C -0.990 1.202 -1.401
H 1.349 -2.854 3.554
C -0.165 2.260 -2.997
C 2.809 -0.628 2.362
C -1.915 0.459 -0.483
N -0.053 2.784 -4.286
H 1.533 3.702 -4.727
N 0.827 2.240 -2.128
P 1.413 -0.397 3.535
H -1.058 -1.126 -2.856
N -1.704 -1.186 1.385
H -2.046 -2.581 -2.611
C -1.577 -1.733 -2.118
C -1.219 -0.138 0.706
O 0.720 3.975 -4.296
N -0.106 0.280 1.284
H 2.203 -2.167 4.957
N -1.308 1.639 -2.610
H -0.882 -2.099 -1.365
N -0.906 -1.491 2.434
H -0.973 3.039 -4.619
S -2.907 -0.782 -1.364
H 0.438 -2.146 4.897

Structure: CS[C@H](c1nc(NO)n[nH]1)c1nc(P(C)C)n[nH]1

31
C7H15B2BrO4S2
H -2.583 2.768 -0.135
C -0.596 0.911 1.009
C -0.038 2.153 0.308
H 1.476 0.685 -1.524
S 0.660 -2.391 -1.236
O -0.473 -1.813 2.536
H -1.751 -2.439 -1.510
H 1.517 -3.615 0.879
H 1.961 2.209 1.091
O -0.192 2.570 -2.190
H -0.466 -2.416 3.283
H -0.939 -3.903 -2.083
C -0.973 -3.164 -1.285
S 2.143 -0.553 0.431
C -0.636 -0.310 0.072
H -1.193 -3.672 -0.347
Br -0.422 3.699 1.508
H -0.021 0.695 1.909
H -0.775 2.799 -2.918
O 1.040 -3.395 1.687
H -0.652 0.014 -0.972
H 3.055 1.120 -0.904
H 1.754 3.039 -0.449
C 1.476 2.148 0.116
C 0.503 -1.322 0.241
B 0.360 -2.229 1.546
O -2.210 2.699 -1.016
H -1.613 1.127 1.338
H -1.574 -0.842 0.237
C 2.024 0.922 -0.613
B -0.862 2.507 -1.009

Structure: CS[C@]1(B(O)O)CC[C@](Br)(B(O)O)CCS1

24
C6H13BO2S2
C 0.407 -0.305 0.164
C -0.311 0.019 -1.151
C -0.666 1.497 -1.326
H 2.352 0.267 -0.604
S 0.972 -2.053 0.171
H 1.260 2.169 -2.059
C 0.552 2.403 -1.261
H -1.215 -2.769 -0.580
H -2.160 0.429 2.244
H 0.338 -0.297 -1.974
S 1.415 2.272 0.322
H -1.135 -2.665 1.198
H 0.830 -0.913 2.665
H -1.146 1.623 -2.300
H -0.342 -3.997 0.346
H -1.227 -0.570 -1.221
B -0.467 -0.095 1.480
C -0.593 -2.941 0.295
H 0.270 3.450 -1.360
C 1.714 0.493 0.255
O -1.739 0.376 1.382
H -1.382 1.798 -0.563
O -0.001 -0.435 2.716
H 2.272 0.244 1.158

Structure: CS[C@]1(B(O)O)CCCSC1

43
C17H19BN2O3S
O -4.200 -0.030 0.609
H -1.609 -3.067 -0.919
H -0.501 0.648 -3.836
H -0.080 1.418 -2.298
H 2.344 3.133 3.557
H 2.472 5.509 2.918
C 1.236 0.082 1.234
H 1.858 -3.181 0.395
B -3.179 -0.777 0.112
C 2.157 3.432 2.534
H -4.027 0.912 0.587
C -0.552 -0.918 -0.063
C 1.586 2.845 0.269
O -3.334 -2.131 0.052
O 1.077 -4.706 -1.082
C 1.835 2.455 1.586
C -1.822 -0.170 -0.429
C 0.055 -2.161 -0.160
C -1.109 -5.361 -1.786
H 1.989 6.203 0.585
C -0.097 -4.407 -1.198
C -0.433 0.498 -2.761
H -0.687 -5.801 -2.685
C -1.192 1.061 0.348
H 1.382 2.095 -0.481
H -1.009 1.936 -0.273
C 1.635 4.191 -0.081
H -1.280 -6.164 -1.070
C 1.875 -1.161 1.114
N 1.789 1.117 1.989
C 2.221 4.768 2.171
H 1.442 4.477 -1.106
C -0.001 0.160 0.605
H -2.059 -4.887 -2.019
H 2.855 -1.285 1.559
C 1.950 5.161 0.863
H -1.735 1.371 1.244
S -2.096 0.083 -2.209
C 1.312 -2.254 0.451
H -4.195 -2.412 0.371
N -0.618 -3.208 -0.803
H 0.258 -0.315 -2.550
H 2.488 0.843 2.656

Structure: CS[C@]1(B(O)O)Cc2c(Nc3ccccc3)ccc(NC(C)=O)c21